**Conformers, calculated (gas phase, atoms numbered as in the SMILES, hydrogens last, ±0.4 kJ/mol)**

O=C(c1cocn1)c1ccc2cc3ncc(B(O)O)cc3nc2n1:

conformer,shape,energy above the lowest (kJ/mol)
1,O1-C2-C3-C4 180°; O1-C2-C8-C9 0°; C15-C16-B17-O18 -2°; C16-B17-O18-H31 180°; C16-B17-O19-H32 0°,0.00
2,O1-C2-C3-C4 179°; O1-C2-C8-C9 1°; C15-C16-B17-O18 0°; C16-B17-O18-H31 180°; C16-B17-O19-H32 180°,6.84
3,O1-C2-C3-C4 25°; O1-C2-C8-C9 30°; C15-C16-B17-O18 3°; C16-B17-O18-H31 0°; C16-B17-O19-H32 -180°,18.46
4,O1-C2-C3-C4 -25°; O1-C2-C8-C9 -29°; C15-C16-B17-O18 0°; C16-B17-O18-H31 180°; C16-B17-O19-H32 180°,23.43

O=C(c1conc1Br)c1nccc2ncoc12:

conformer,shape,energy above the lowest (kJ/mol)
1,O1-C2-C3-C4 174°; O1-C2-C9-N10 178°,0.00
2,O1-C2-C3-C4 168°; O1-C2-C9-N10 177°,0.23
3,O1-C2-C3-C4 -34°; O1-C2-C9-N10 151°,8.52
4,O1-C2-C3-C4 24°; O1-C2-C9-N10 44°,17.41

O=C(c1conn1)C(F)F:

conformer,shape,energy above the lowest (kJ/mol)
1,O1-C2-C3-C4 180°; O1-C2-C8-F9 121°,0.00
2,O1-C2-C3-C4 0°; O1-C2-C8-F9 120°,1.08
3,O1-C2-C3-C4 174°; O1-C2-C8-F9 -30°,8.51

O=C(c1csc(/N=N/[C@@]23CCNC[C@@H]2CCCN3)c1)n1ncnn1:

conformer,shape,energy above the lowest (kJ/mol)
1,O1-C2-C3-C4 9°; S5-C6-N7-N8 0°; N7-N8-C9-C10 93°; O1-C2-N20-N21 11°; N8 on C9 equatorial; N18 on C9 axial; C15 on C14 equatorial; N8 on C9 axial; C10 on C9 equatorial; C13 on C14 axial,0.00
2,O1-C2-C3-C4 -6°; S5-C6-N7-N8 -1°; N7-N8-C9-C10 91°; O1-C2-N20-N21 175°; N8 on C9 equatorial; N18 on C9 axial; C15 on C14 equatorial; N8 on C9 axial; C10 on C9 equatorial; C13 on C14 axial,2.92
3,O1-C2-C3-C4 -171°; S5-C6-N7-N8 -178°; N7-N8-C9-C10 94°; O1-C2-N20-N21 5°; N8 on C9 equatorial; N18 on C9 axial; C15 on C14 equatorial; N8 on C9 axial; C10 on C9 equatorial; C13 on C14 axial,11.01
4,O1-C2-C3-C4 176°; S5-C6-N7-N8 0°; N7-N8-C9-C10 98°; O1-C2-N20-N21 -6°,19.34
5,O1-C2-C3-C4 14°; S5-C6-N7-N8 -176°; N7-N8-C9-C10 -69°; O1-C2-N20-N21 -158°; N8 on C9 equatorial; N18 on C9 axial; C15 on C14 equatorial; N8 on C9 axial; C10 on C9 equatorial; C13 on C14 axial,20.30

O=C(c1csc(/N=N/[C@@]23CCNC[C@H]2CCCN3)c1)n1ncnn1:

conformer,shape,energy above the lowest (kJ/mol)
1,O1-C2-C3-C4 12°; S5-C6-N7-N8 1°; N7-N8-C9-C10 89°; O1-C2-N20-N21 14°; N8 on C9 axial; N18 on C9 equatorial; C15 on C14 equatorial; N8 on C9 axial; C10 on C9 equatorial; C13 on C14 equatorial,0.00
2,O1-C2-C3-C4 1°; S5-C6-N7-N8 1°; N7-N8-C9-C10 -131°; O1-C2-N20-N21 179°; N8 on C9 axial; N18 on C9 equatorial; C15 on C14 equatorial; N8 on C9 axial; C10 on C9 equatorial; C13 on C14 equatorial,15.16
3,O1-C2-C3-C4 171°; S5-C6-N7-N8 0°; N7-N8-C9-C10 105°; O1-C2-N20-N21 -12°,19.66
4,O1-C2-C3-C4 172°; S5-C6-N7-N8 -1°; N7-N8-C9-C10 98°; O1-C2-N20-N21 -11°,19.69
5,O1-C2-C3-C4 180°; S5-C6-N7-N8 1°; N7-N8-C9-C10 67°; O1-C2-N20-N21 178°,26.62

O=C(c1csc2ccccc12)[C@@H](CO)[C@@H]1CC[C@@H]1[N+](=O)[O-]:

conformer,shape,energy above the lowest (kJ/mol)
1,O1-C2-C3-C4 -178°; O1-C2-C12-C13 -56°; C2-C12-C13-O14 68°; C12-C13-O14-H30 -49°; C2-C12-C15-C16 178°; hydrogen bond O14-H···O1 2.02 Å,0.00
2,O1-C2-C3-C4 -179°; O1-C2-C12-C13 -51°; C2-C12-C13-O14 68°; C12-C13-O14-H30 -51°; C2-C12-C15-C16 -179°; hydrogen bond O14-H···O1 2.01 Å,0.10
3,O1-C2-C3-C4 177°; O1-C2-C12-C13 -64°; C2-C12-C13-O14 70°; C12-C13-O14-H30 -48°; C2-C12-C15-C16 -179°; hydrogen bond O14-H···O1 2.04 Å,7.65
4,O1-C2-C3-C4 164°; O1-C2-C12-C13 -25°; C2-C12-C13-O14 74°; C12-C13-O14-H30 -64°; C2-C12-C15-C16 65°; hydrogen bond O14-H···O1 2.14 Å,15.11